Calculated enthalpies of isomers of C8H15NO (isolated molecules, 298.15 K, from a machine-learned potential, ±0.2 kcal/mol):

isomer	relative enthalpy (kcal/mol)
C=C[C@H](CO)C[C@H](N)C=C	0.6
C=C[C@H](CO)C[C@@H](N)C=C	0.0